Geometry and vibrations, calculated (gas phase, Å, at the energy minimum)

**N=CCc1ccc(N)cc1, C8H10N2**

20
N=CCc1ccc(N)cc1
N 2.0412 0.5580 2.7659
H 0.9227 1.2804 -1.5949
H 3.0125 0.6370 2.5159
C 0.6318 0.8758 -0.6335
H -0.0222 -1.8294 -1.4367
H -0.3657 -0.5633 2.7945
N -0.5971 -2.0342 -2.2569
H -1.9301 -0.6883 0.9031
C -0.9620 -0.2242 0.7620
H -1.4400 1.0316 -2.3297
C -1.4133 -1.0830 -2.4572
H 1.9042 -0.1286 3.4884
H -2.6066 0.2351 -1.3070
C 1.5230 0.9464 0.4283
C 1.1766 0.4291 1.6776
H 2.4912 1.4105 0.2915
C -1.5695 0.1860 -1.6492
C -0.6276 0.2967 -0.4869
H -2.0897 -1.1754 -3.3068
C -0.0794 -0.1601 1.8316

Frequencies (harmonic, cm-1): 29, 79, 137, 185, 278, 299, 356, 399, 416, 440, 511, 620, 646, 647, 665, 734, 791, 832, 849, 860, 937, 954, 969, 972, 1035, 1093, 1139, 1144, 1200, 1202, 1234, 1236, 1308, 1342, 1358, 1364, 1428, 1470, 1472, 1562, 1634, 1658, 1676, 1693, 3029, 3068, 3092, 3167, 3168, 3183, 3185, 3410, 3569, 3672
Zero-point energy: 104.9 kcal/mol
Entropy at 298.15 K (vibrations below 60 cm^-1 counted as 60): 396.0 J/(mol K)
Rotational constants (GHz): 3.304, 0.760, 0.730

**c1ccc2c(SC[C@H]3CCO[C@H]4CCCN[C@H]4C3)ccnc2c1, C19H24N2OS**

47
c1ccc2c(SC[C@H]3CCO[C@H]4CCCN[C@H]4C3)ccnc2c1
O 1.8026 2.9136 0.1263
C -2.1639 2.4363 -0.9877
H 3.4760 2.3426 1.0914
H 0.7431 1.3887 -1.8311
H -2.0830 4.2490 0.1352
H 2.0433 -4.7792 2.0516
H 0.0053 0.9265 1.0514
C 0.3927 2.8946 0.2980
N 0.1460 -4.0451 2.2032
H 2.4451 -3.9470 -0.2513
H -4.0146 -2.3278 2.2667
H -2.1138 -3.5586 3.2882
C 1.2646 -4.2267 1.5398
C -0.7280 -2.8487 0.2515
N -1.6609 1.6263 0.1131
C -1.8284 -2.1602 -0.3186
C -2.0561 -3.1601 2.2858
H 2.0182 1.5496 1.6800
C 0.4270 0.7178 -1.0277
C -1.6688 3.8585 -0.7961
H 0.1365 3.2519 1.3030
H -2.0150 4.4958 -1.6105
C 2.5344 1.8914 0.7776
H -1.8406 2.0683 -1.9737
H 0.2436 4.8583 -0.5241
C 0.5124 -3.0511 -0.4186
C 2.0604 -1.1374 -1.6020
H 3.2766 1.1666 -1.0706
H 1.3027 -0.6699 0.3318
H 2.2889 -0.6469 -2.5508
C 1.6193 -0.1146 -0.5590
C -0.8508 -3.3641 1.5706
H -2.0770 0.7046 0.1061
C -0.1470 3.8641 -0.7409
C -3.0989 -2.4811 1.7137
H 0.2563 3.5712 -1.7134
S 0.8068 -2.3848 -2.0350
H -3.2527 2.4000 -0.9649
C -0.2072 1.4919 0.1401
H -0.3242 0.0455 -1.4463
C 2.8292 0.7362 -0.1696
H 3.5858 0.0925 0.2893
H -1.7393 -1.7870 -1.3288
C -2.9849 -1.9821 0.3966
C 1.4969 -3.7545 0.2311
H 2.9612 -1.6554 -1.2706
H -3.8195 -1.4598 -0.0507

Frequencies (harmonic, cm-1): 9, 29, 41, 73, 81, 120, 129, 171, 175, 182, 201, 223, 260, 273, 296, 314, 326, 380, 391, 404, 408, 431, 444, 450, 465, 474, 513, 527, 535, 548, 571, 583, 628, 650, 676, 742, 766, 779, 801, 814, 824, 829, 832, 850, 859, 866, 891, 891, 911, 948, 958, 976, 982, 989, 994, 996, 1007, 1032, 1036, 1047, 1065, 1077, 1087, 1094, 1132, 1142, 1153, 1156, 1162, 1170, 1182, 1190, 1199, 1214, 1220, 1240, 1250, 1268, 1275, 1293, 1295, 1307, 1311, 1315, 1327, 1347, 1353, 1375, 1381, 1390, 1391, 1394, 1403, 1407, 1410, 1416, 1427, 1448, 1462, 1474, 1486, 1487, 1492, 1500, 1504, 1513, 1517, 1535, 1604, 1613, 1659, 2942, 2992, 3003, 3014, 3015, 3029, 3035, 3040, 3041, 3042, 3064, 3081, 3081, 3084, 3089, 3095, 3097, 3163, 3181, 3196, 3196, 3204, 3214, 3531
Zero-point energy: 253.2 kcal/mol
Entropy at 298.15 K (vibrations below 60 cm^-1 counted as 60): 591.1 J/(mol K)
Rotational constants (GHz): 0.361, 0.181, 0.149

**c1ccc2c(SC[C@H]3CCO[C@H]4CCCN[C@@H]4C3)ccnc2c1, C19H24N2OS**

47
c1ccc2c(SC[C@H]3CCO[C@H]4CCCN[C@@H]4C3)ccnc2c1
C 3.8236 0.6098 1.8829
H -4.5942 -2.0809 -1.2467
C -2.6175 0.3937 -2.0193
C 5.8502 -0.5779 2.4695
H 0.0893 0.8106 1.1875
H -1.0576 -2.9076 -0.1171
C -3.1103 1.7954 -2.3336
C -0.8477 2.6781 -1.8248
H -2.3489 3.7054 -2.9949
C -0.7731 -0.9594 -0.8944
H -1.5092 -2.2642 2.2475
H -1.1561 -0.5956 1.8666
C 5.1124 -1.7730 2.5951
C -1.9860 2.6887 -2.8346
C 1.1337 0.6844 1.4187
C 1.9752 1.8132 1.3190
H -2.2784 -0.0942 -2.9479
H -3.3320 -1.1441 0.7829
H -3.0250 -2.1575 -2.0505
H 1.5354 2.7611 1.0316
N 3.2670 1.8085 1.5373
H -0.7734 -1.4455 -1.8745
C -3.5855 -1.6711 -1.2436
S 0.7755 -2.0331 1.9134
H 6.9160 -0.5841 2.6488
C -0.9504 -1.6225 1.5644
N -0.3724 1.3380 -1.5080
C 3.0803 -0.5911 2.0081
C -1.4063 -1.9016 0.1305
C 1.6719 -0.5305 1.7597
H 0.0987 0.9394 -2.3127
H -1.6156 2.3220 -3.7961
C 3.7587 -1.7802 2.3693
H -1.7837 0.7931 -0.0915
H -3.2843 -2.8729 0.5104
H 0.0020 3.2625 -2.1772
C -1.4162 0.4183 -1.0565
H 5.6158 -2.6884 2.8715
H 5.7540 1.5194 2.0161
O -3.7486 -0.2915 -1.5160
C 5.2179 0.5871 2.1207
H 3.2036 -2.7024 2.4699
H -3.5335 2.2127 -1.4155
H -3.9221 1.7245 -3.0572
C -2.9409 -1.9149 0.1131
H -1.1891 3.1356 -0.8910
H 0.2767 -0.8172 -0.6311

Frequencies (harmonic, cm-1): 15, 27, 39, 68, 82, 109, 118, 153, 170, 182, 208, 229, 243, 281, 308, 325, 349, 368, 374, 396, 421, 422, 436, 456, 461, 473, 504, 532, 535, 548, 554, 568, 593, 640, 675, 740, 759, 769, 793, 805, 816, 823, 833, 834, 844, 879, 880, 889, 899, 949, 970, 975, 978, 995, 998, 1001, 1001, 1013, 1032, 1043, 1077, 1087, 1091, 1102, 1136, 1150, 1155, 1158, 1170, 1172, 1180, 1196, 1200, 1222, 1236, 1243, 1248, 1269, 1282, 1285, 1291, 1294, 1322, 1328, 1338, 1344, 1355, 1379, 1382, 1389, 1392, 1393, 1393, 1398, 1409, 1412, 1416, 1448, 1468, 1482, 1486, 1490, 1493, 1499, 1504, 1504, 1515, 1539, 1609, 1617, 1660, 2936, 2984, 3000, 3016, 3022, 3024, 3025, 3033, 3035, 3052, 3072, 3078, 3079, 3089, 3095, 3095, 3105, 3161, 3182, 3191, 3203, 3211, 3240, 3498
Zero-point energy: 253.1 kcal/mol
Entropy at 298.15 K (vibrations below 60 cm^-1 counted as 60): 595.7 J/(mol K)
Rotational constants (GHz): 0.467, 0.138, 0.112

**c1ccc2c(SC[C@H]3CCO[C@@H]4CCCN[C@H]4C3)ccnc2c1, C19H24N2OS**

47
c1ccc2c(SC[C@H]3CCO[C@@H]4CCCN[C@H]4C3)ccnc2c1
C -0.3903 -4.4808 2.0601
C -0.6589 3.0182 1.5765
C -1.5639 -2.8881 0.6687
H -1.2502 4.7078 0.3783
H -0.3288 -5.0754 2.9603
C -2.7575 -1.3984 -0.5876
C 0.8244 1.0166 -1.3955
H 3.0780 -0.4667 0.7775
C 2.8134 0.3227 0.0714
C -1.7506 -1.3417 -1.5776
H 0.2784 0.6337 -2.2580
H -1.1249 2.1620 2.0716
N -1.1901 2.4051 -1.2271
C -0.5089 -2.9383 -0.2803
C 0.4222 2.4990 0.6487
H 2.6676 -0.8189 -2.4608
H 0.8952 -0.5837 0.0009
H -2.7973 2.1048 0.0369
C -0.6159 -2.0989 -1.4267
H -2.9247 3.5281 -0.9872
C -2.2370 2.9528 -0.3676
H 2.8004 2.4836 0.1388
C 0.5882 -3.8001 -0.0419
O 1.3654 1.7847 1.4322
H -0.2047 3.6354 2.3515
C -0.1991 1.6495 -0.4620
H 3.6666 0.4415 -0.6049
H 1.5227 1.7722 -1.7741
S 0.6568 -1.9901 -2.6506
H 2.5557 -1.9968 -1.1532
C 0.6456 -4.5528 1.1034
H 0.9304 3.3548 0.1759
H -2.5217 4.1108 1.4350
C 2.0071 -1.2228 -1.6905
H -3.6503 -0.7958 -0.7069
H -1.8620 -0.6747 -2.4207
H -2.2896 -3.6066 2.5507
H -0.7475 0.8354 0.0272
C -1.4751 -3.6715 1.8441
C -1.7032 3.7982 0.7841
C 1.5800 -0.1277 -0.7176
C 2.6340 1.6415 0.8176
H 1.3655 -3.8713 -0.7895
H 1.4854 -5.2117 1.2734
N -2.6795 -2.1180 0.5067
H 3.3769 1.7119 1.6123
H -0.7282 3.1607 -1.7233

Frequencies (harmonic, cm-1): 8, 33, 41, 59, 91, 102, 128, 151, 177, 192, 220, 228, 242, 282, 290, 320, 340, 364, 366, 396, 397, 413, 439, 450, 474, 481, 503, 528, 534, 547, 582, 592, 602, 649, 676, 737, 776, 777, 800, 807, 825, 829, 837, 848, 866, 876, 889, 892, 900, 928, 968, 980, 985, 994, 998, 1004, 1005, 1029, 1037, 1067, 1073, 1075, 1090, 1120, 1134, 1143, 1152, 1158, 1163, 1173, 1178, 1191, 1207, 1223, 1232, 1239, 1246, 1272, 1277, 1292, 1295, 1303, 1319, 1323, 1332, 1345, 1359, 1376, 1379, 1388, 1392, 1393, 1399, 1406, 1408, 1413, 1430, 1446, 1469, 1481, 1490, 1491, 1493, 1495, 1500, 1505, 1516, 1536, 1605, 1614, 1659, 2939, 3001, 3007, 3013, 3018, 3019, 3024, 3035, 3039, 3049, 3067, 3075, 3084, 3088, 3088, 3094, 3095, 3160, 3184, 3195, 3203, 3204, 3212, 3483
Zero-point energy: 253.2 kcal/mol
Entropy at 298.15 K (vibrations below 60 cm^-1 counted as 60): 593.5 J/(mol K)
Rotational constants (GHz): 0.346, 0.185, 0.169